# Bond strengths (computed, isolated molecules, 298.15 K, ±0.5 kcal/mol)

## CSC1CC(=O)N(N)C1

bond: radicals formed; bond dissociation enthalpy (kcal/mol)
C-S: methyl radical, [CH3] + NN1CC([S])CC1=O; 74.4
C-S: C[S] + NN1C[CH]CC1=O; 70.7
N-N: CSC1C[N]C(=O)C1 + amino radical, [NH2]; 75.3
C-H: [CH2]SC1CC(=O)N(N)C1 + hydrogen atom, [H]; 93.8
C-H: CS[C]1CC(=O)N(N)C1 + hydrogen atom, [H]; 91.8
C-H: CSC1[CH]C(=O)N(N)C1 + hydrogen atom, [H]; 93.9
N-H: CSC1CC(=O)N([NH])C1 + hydrogen atom, [H]; 82.5
C-H: CSC1[CH]N(N)C(=O)C1 + hydrogen atom, [H]; 91.4

## C=CCC(F)C#CC

C-C: vinyl radical, [CH]=C + [CH2]C(F)C#CC; 102.3
C-C: allyl radical, [CH2]C=C + CC#C[CH]F; 66.2
C-F: C=CC[CH]C#CC + fluorine atom, [F]; 100.8
C-C: C=CC[CH]F + [C]#CC; 122.9
C-C: [C]#CC(F)CC=C + methyl radical, [CH3]; 126.6
C-H: [CH]=CCC(F)C#CC + hydrogen atom, [H]; 111.2
C-H: C=[C]CC(F)C#CC + hydrogen atom, [H]; 108.6
C-H: C=C[CH]C(F)C#CC + hydrogen atom, [H]; 88.1
C-H: C=CC[C](F)C#CC + hydrogen atom, [H]; 88.7
C-H: [CH2]C#CC(F)CC=C + hydrogen atom, [H]; 91.5